Computed torsional profiles (isolated molecules, the rest relaxed at each angle, atoms numbered as in the SMILES, hydrogens last, machine-learned potential, ±0.1 kcal/mol)

**C[Si](C)(C)/C=N/O**

C1-Si2-C5-N6 angle (degrees)	torsional energy (kcal/mol)
-165	0.6
-150	0.3
-135	0.1
-120	0.0
-105	0.1
-90	0.3
-75	0.6
-60	0.7
-45	0.6
-30	0.3
-15	0.1
0	0.0
15	0.1
30	0.3
45	0.6
60	0.7
75	0.6
90	0.3
105	0.1
120	0.0
135	0.1
150	0.3
165	0.6
180	0.7

**[C-]#[N+]CCN**

N2-C3-C4-N5 angle (degrees)	torsional energy (kcal/mol)
-165	1.3
-150	2.5
-135	3.8
-120	4.2
-105	3.3
-90	1.8
-75	0.4
-60	0.0
-45	1.1
-30	3.4
-15	5.7
0	6.9
15	5.7
30	3.4
45	1.1
60	0.0
75	0.4
90	1.8
105	3.3
120	4.2
135	3.8
150	2.5
165	1.3
180	0.9

**CC(=O)c1ccnc(-c2ccccc2)n1**

N7-C8-C9-C10 angle (degrees)	torsional energy (kcal/mol)
-165	0.2
-150	0.9
-135	2.2
-120	4.0
-105	5.7
-90	6.4
-75	5.7
-60	4.0
-45	2.2
-30	0.9
-15	0.2
0	0.0
15	0.2
30	0.9
45	2.2
60	4.0
75	5.7
90	6.4
105	5.7
120	4.0
135	2.2
150	0.9
165	0.2
180	0.0

**C=CC(Cl)Cl**

C1-C2-C3-Cl4 angle (degrees)	torsional energy (kcal/mol)
-165	2.4
-150	1.4
-135	0.4
-120	0.0
-105	0.3
-90	1.2
-75	2.4
-60	3.0
-45	2.6
-30	1.7
-15	1.0
0	0.7
15	1.0
30	1.7
45	2.6
60	3.0
75	2.4
90	1.2
105	0.3
120	0.0
135	0.4
150	1.4
165	2.4
180	3.0